Isomers (computed, gas phase, 298.15 K):

C9H12O4 (±0.2 kcal/mol)

isomer: relative enthalpy (kcal/mol)
C=C[C@H](OC/C=C\C=O)OC(C)=O: 2.5
C=C[C@H](OC/C=C/C=O)OC(C)=O: 0.0

C8H9N4O2P (±0.7 kcal/mol)

CP(C)c1cncnc1Oc1nnco1: 42.3
CP(C)c1nc(NC(=O)O)cnc1C#N: 0.0

C9H22N2Si (±0.2 kcal/mol)

C[C@H]1CC[C@@H](NN)[C@H]1[Si](C)(C)C: 4.0
C[C@H]1CC[C@H](NN)[C@H]1[Si](C)(C)C: 3.1
C[C@H]1CC[C@H](NN)[C@@H]1[Si](C)(C)C: 1.9
C[C@H]1CC[C@@H](NN)[C@@H]1[Si](C)(C)C: 0.0